Effects of one substituent (computed, isolated molecules, 298.15 K, ±2 kJ/mol):

Bond dissociation enthalpy

substituent    molecule              product                         bond dissociation enthalpy (kJ/mol)
tert-butyl     CC(C)(C)C(CO)CCCl     [CH2]C(CCCl)C(C)(C)C + [OH]     387
H              OCCCCCl               [OH] + [CH2]CCCCl               395
hydroxymethyl  OCC(CO)CCCl           [OH] + [CH2]C(CO)CCCl           395
4-pyridyl      OCC(CCCl)c1ccncc1     [OH] + [CH2]C(CCCl)c1ccncc1     395
4-aminophenyl  Nc1ccc(C(CO)CCCl)cc1  [CH2]C(CCCl)c1ccc(N)cc1 + [OH]  398
methylthio     CSC(CO)CCCl           [CH2]C(CCCl)SC + [OH]           398
aminomethyl    NCC(CO)CCCl           [CH2]C(CN)CCCl + [OH]           400

Imine formation with methylamine with CN

substituent       molecule                         product                               reaction enthalpy (kJ/mol)
carboxy           O=C(O)C1CCCC1=O                  CN=C1CCCC1C(=O)O + O                  -17
nitro             O=C1CCCC1[N+](=O)[O-]            CN=C1CCCC1[N+](=O)[O-] + O            -15
fluoro            O=C1CCCC1F                       CN=C1CCCC1F + O                       -15
phenoxy           O=C1CCCC1Oc1ccccc1               CN=C1CCCC1Oc1ccccc1 + O               -14
trifluoromethoxy  O=C1CCCC1OC(F)(F)F               CN=C1CCCC1OC(F)(F)F + O               -13
methylsulfonyl    CS(=O)(=O)C1CCCC1=O              CN=C1CCCC1S(C)(=O)=O + O              -13
carboxymethyl     O=C(O)CC1CCCC1=O                 CN=C1CCCC1CC(=O)O + O                 -13
chloro            O=C1CCCC1Cl                      CN=C1CCCC1Cl + O                      -11
hydroxymethyl     O=C1CCCC1CO                      CN=C1CCCC1CO + O                      -11
bromo             O=C1CCCC1Br                      CN=C1CCCC1Br + O                      -10
acetamido         CC(=O)NC1CCCC1=O                 CN=C1CCCC1NC(C)=O + O                 -10
cyano             N#CC1CCCC1=O                     CN=C1CCCC1C#N + O                     -9
dihydroxyboryl    O=C1CCCC1B(O)O                   CN=C1CCCC1B(O)O + O                   -9
difluoromethyl    O=C1CCCC1C(F)F                   CN=C1CCCC1C(F)F + O                   -8
chloromethyl      O=C1CCCC1CCl                     CN=C1CCCC1CCl + O                     -7
4-nitrophenyl     O=C1CCCC1c1ccc([N+](=O)[O-])cc1  CN=C1CCCC1c1ccc([N+](=O)[O-])cc1 + O  -6
fluoromethyl      O=C1CCCC1CF                      CN=C1CCCC1CF + O                      -6
4-aminophenyl     Nc1ccc(C2CCCC2=O)cc1             CN=C1CCCC1c1ccc(N)cc1 + O             -6
4-cyanophenyl     N#Cc1ccc(C2CCCC2=O)cc1           CN=C1CCCC1c1ccc(C#N)cc1 + O           -6
dimethylamino     CN(C)C1CCCC1=O                   CN=C1CCCC1N(C)C + O                   -6
propargyl         C#CCC1CCCC1=O                    C#CCC1CCCC1=NC + O                    -6
2-thienyl         O=C1CCCC1c1cccs1                 CN=C1CCCC1c1cccs1 + O                 -6
4-chlorophenyl    O=C1CCCC1c1ccc(Cl)cc1            CN=C1CCCC1c1ccc(Cl)cc1 + O            -6
4-methoxyphenyl   COc1ccc(C2CCCC2=O)cc1            CN=C1CCCC1c1ccc(OC)cc1 + O            -5
methylthio        CSC1CCCC1=O                      CN=C1CCCC1SC + O                      -5
4-pyridyl         O=C1CCCC1c1ccncc1                CN=C1CCCC1c1ccncc1 + O                -5
2-furyl           O=C1CCCC1c1ccco1                 CN=C1CCCC1c1ccco1 + O                 -5
propynyl          CC#CC1CCCC1=O                    CC#CC1CCCC1=NC + O                    -5
amino             NC1CCCC1=O                       CN=C1CCCC1N + O                       -5
4-fluorophenyl    O=C1CCCC1c1ccc(F)cc1             CN=C1CCCC1c1ccc(F)cc1 + O             -4
aminomethyl       NCC1CCCC1=O                      CN=C1CCCC1CN + O                      -4
phenyl            O=C1CCCC1c1ccccc1                CN=C1CCCC1c1ccccc1 + O                -4
allyl             C=CCC1CCCC1=O                    C=CCC1CCCC1=NC + O                    -4
cyclobutyl        O=C1CCCC1C1CCC1                  CN=C1CCCC1C1CCC1 + O                  -4
methoxymethyl     COCC1CCCC1=O                     CN=C1CCCC1COC + O                     -4
ethyl             CCC1CCCC1=O                      CCC1CCCC1=NC + O                      -3
methoxycarbonyl   COC(=O)C1CCCC1=O                 CN=C1CCCC1C(=O)OC + O                 -3
vinyl             C=CC1CCCC1=O                     C=CC1CCCC1=NC + O                     -3
isopropyl         CC(C)C1CCCC1=O                   CN=C1CCCC1C(C)C + O                   -3
trimethylsilyl    C[Si](C)(C)C1CCCC1=O             CN=C1CCCC1[Si](C)(C)C + O             0